**Calculated conformers (isolated molecules, atoms numbered as in the SMILES, hydrogens last, ±0.1 kcal/mol)**

CC(C)(C)CP(C)(C)=O

conformer,shape,ΔE (kcal/mol)
1,C1-C2-C5-P6 52°; C2-C5-P6-C7 162°,0.00
2,C1-C2-C5-P6 168°; C2-C5-P6-C7 -72°,3.05

CC(C)CP(C)(C)=O

conformer,shape,ΔE (kcal/mol)
1,C1-C2-C4-P5 -165°; C2-C4-P5-C6 68°,0.00
2,C1-C2-C4-P5 53°; C2-C4-P5-C6 -89°,1.15
3,C1-C2-C4-P5 75°; C2-C4-P5-C6 -40°,3.84

CCP(C)(C)=O

conformer,shape,ΔE (kcal/mol)
1,C1-C2-P3-C4 179°,0.00
2,C1-C2-P3-C4 -55°,0.52